Isomers, computed (gas phase, 298.15 K)

**C14H11N5O2 (±0.04 eV)**

| isomer | relative enthalpy (eV) |
| --- | --- |
| O=C(Cc1nc2c3c(nnc2o1)CCC3)c1ccncn1 | 0.000 |
| C=COc1nc(C#Cc2ccnnc2)cc(CNC=O)n1 | 2.156 |

**C16H22N2S2 (±0.013 eV)**

| isomer | relative enthalpy (eV) |
| --- | --- |
| c1cc2c(c(CN3CS[C@H]4NCCC[C@H]4C3)c1)SCC2 | 0.000 |
| c1cc2c(c(CN3CS[C@H]4NCCC[C@@H]4C3)c1)SCC2 | 0.021 |

**C11H12ClN3 (±0.03 eV)**

| isomer | relative enthalpy (eV) |
| --- | --- |
| CCc1ccc(Cl)c2nc(CN)cnc12 | 0.000 |
| CC(C)(C)c1ncnc2ncc(Cl)cc12 | 0.018 |
| C[C@H](CN)c1cncc2ncc(Cl)cc12 | 0.152 |
| CCc1ccc(NN)c2cc(Cl)ncc12 | 0.746 |
| C#C[C@]1(Cl)CCCc2cnc(CN)nc21 | 1.704 |
| C#C[C@]1(Cl)Cc2cncnc2C[C@@H]1NC | 1.940 |

**C5H8BClO2 (±0.018 eV)**

| isomer | relative enthalpy (eV) |
| --- | --- |
| OB(O)[C@H]1C=C(CCl)C1 | 0.000 |
| C#CCC[C@H](Cl)B(O)O | 0.151 |

**C5H8N2O3 (±0.02 eV)**

| isomer | relative enthalpy (eV) |
| --- | --- |
| CC(=O)NC(=N)CC(=O)O | 0.000 |
| NC(=O)C/N=C/CC(=O)O | 0.429 |
| N#CCOC(=O)[C@H](O)CN | 1.467 |
| [N-]=[N+]=CC[C@H](O)CC(=O)O | 2.152 |
| CN(/C=C/[N+](=O)[O-])CC=O | 4.850 |

**C12H18N6O2S2 (±0.014 eV)**

| isomer | relative enthalpy (eV) |
| --- | --- |
| O/N=C/[C@]12CSCS[C@H]1N[C@@H](/N=C/OCCc1nnc[nH]1)C2 | 0.000 |
| O/N=C/[C@]12CSCS[C@H]1N[C@@H](/N=C\OCCc1nnc[nH]1)C2 | 0.072 |
| O/N=C/[C@]12CSCS[C@H]1N[C@H](/N=C/OCCc1nnc[nH]1)C2 | 0.103 |
| O/N=C/[C@]12CSCS[C@@H]1N[C@H](/N=C\OCCc1nnc[nH]1)C2 | 0.149 |

**C5H7F3O3Si (±0.01 eV)**

| isomer | relative enthalpy (eV) |
| --- | --- |
| O=C(/C=C/[C@H](O)[SiH3])OC(F)(F)F | 0.000 |
| O=C(/C=C\[C@H](O)[SiH3])OC(F)(F)F | 0.056 |

**C13H22 (±0.01 eV)**

| isomer | relative enthalpy (eV) |
| --- | --- |
| C=C[C@@H](C[C@@H](C=C)C(=C)C)C(C)C | 0.000 |
| C=C[C@H](C[C@@H](C=C)C(C)C)C(=C)C | 0.033 |